Conformers of CC(C)(C)[C@]12OCCC[C@H]1N[C@@H](N[C@H]1CCSC1)[C@@H]2CN, calculated (gas phase, atoms numbered as in the SMILES, hydrogens last, ±0.4 kJ/mol):

| conformer | shape | ΔE (kJ/mol) |
| --- | --- | --- |
| 1 | C1-C2-C5-O6 66°; N11-C12-N13-C14 -76°; C12-N13-C14-C15 166°; C12-C19-C20-N21 68°; C19-C20-N21-H51 79°; C2 on C5 equatorial; C19 on C5 axial; N11 on C10 equatorial; hydrogen bond N13-H···N21 2.23 Å | 0.00 |
| 2 | C1-C2-C5-O6 -48°; N11-C12-N13-C14 -86°; C12-N13-C14-C15 167°; C12-C19-C20-N21 163°; C19-C20-N21-H51 58°; C2 on C5 equatorial; C19 on C5 axial; N11 on C10 equatorial | 1.18 |
| 3 | C1-C2-C5-O6 -50°; N11-C12-N13-C14 -60°; C12-N13-C14-C15 176°; C12-C19-C20-N21 73°; C19-C20-N21-H51 -174°; C2 on C5 equatorial; C19 on C5 axial; N11 on C10 equatorial | 4.26 |
| 4 | C1-C2-C5-O6 66°; N11-C12-N13-C14 -73°; C12-N13-C14-C15 68°; C12-C19-C20-N21 75°; C19-C20-N21-H51 -54°; C2 on C5 equatorial; C19 on C5 axial; N11 on C10 equatorial | 6.29 |
| 5 | C1-C2-C5-O6 -171°; N11-C12-N13-C14 -102°; C12-N13-C14-C15 70°; C12-C19-C20-N21 169°; C19-C20-N21-H51 -72°; C2 on C5 equatorial; C19 on C5 axial; N11 on C10 equatorial | 7.92 |